Distorted molecules: calculated positions (Å), displacements from the relaxed shape (Å), forces (eV/Å, ±0.009) and work on the way back, half of force times distance (eV); atoms in the order of the SMILES, hydrogens last

COC(=O)C(=O)CC(=O)Oc1ccccc1

C1: at (-3.396, 1.755, 0.362); moved by (0.020, 0.006, -0.004); force (2.040, -0.016, 0.545); work (-0.019)
O2: at (-3.255, 0.356, 0.570); moved by (-0.060, 0.012, 0.000); force (0.959, -0.559, 0.602); work (0.032)
C3: at (-2.184, 0.038, 1.296); moved by (-0.052, -0.024, -0.005); force (0.558, 1.005, -0.107); work (0.026)
O4: at (-1.401, 0.812, 1.804); moved by (-0.022, -0.055, 0.010); force (-0.419, 0.209, -0.220); work (0.002)
C5: at (-1.964, -1.427, 1.478); moved by (-0.033, 0.021, -0.010); force (1.341, -0.242, 1.424); work (0.032)
O6: at (-2.834, -2.183, 1.199); moved by (-0.050, 0.058, 0.009); force (-0.581, -1.343, -0.326); work (0.026)
C7: at (-0.598, -1.810, 2.214); moved by (0.013, 0.013, 0.096); force (-1.005, 0.967, -7.098); work (0.341)
C8: at (0.587, -1.174, 1.437); moved by (0.010, 0.048, 0.030); force (-3.250, -1.256, -2.735); work (0.087)
O9: at (1.626, -0.969, 1.876); moved by (-0.005, -0.005, -0.029); force (3.795, 1.037, 2.170); work (0.044)
O10: at (0.353, -1.047, 0.041); moved by (0.076, 0.007, -0.049); force (-1.812, -1.390, 1.455); work (0.109)
C11: at (1.262, -0.409, -0.772); moved by (0.044, -0.012, -0.069); force (-2.500, 5.226, 6.800); work (0.321)
C12: at (1.504, 0.962, -0.355); moved by (-0.018, 0.028, 0.103); force (4.385, -3.241, -7.762); work (0.485)
C13: at (2.423, 1.608, -1.289); moved by (0.015, 0.029, 0.022); force (-2.414, -3.129, 1.616); work (0.046)
C14: at (2.936, 0.916, -2.393); moved by (-0.034, 0.015, -0.005); force (-1.228, -0.984, 1.251); work (-0.010)
C15: at (2.605, -0.425, -2.657); moved by (-0.042, 0.007, -0.041); force (0.774, 2.739, 0.944); work (0.026)
C16: at (1.756, -1.026, -1.778); moved by (-0.009, 0.066, -0.011); force (0.692, -5.645, -3.889); work (0.168)
H17: at (-3.631, 2.248, 1.286); moved by (-0.045, 0.008, -0.035); force (0.289, 0.345, 0.398); work (0.012)
H18: at (-4.197, 1.800, -0.255); moved by (0.095, -0.014, 0.010); force (-2.477, 0.404, -1.890); work (0.130)
H19: at (-2.519, 2.169, -0.170); moved by (0.033, -0.024, -0.050); force (-0.343, -0.163, 0.665); work (0.020)
H20: at (-0.470, -2.841, 2.116); moved by (0.058, 0.067, 0.015); force (0.034, -1.675, 0.174); work (0.054)
H21: at (-0.546, -1.456, 3.123); moved by (0.030, 0.024, -0.027); force (0.091, 1.641, 4.779); work (0.043)
H22: at (1.060, 1.468, 0.358); moved by (-0.014, 0.028, -0.027); force (-2.114, 1.929, 3.648); work (0.007)
H23: at (2.671, 2.569, -1.032); moved by (0.012, -0.046, 0.101); force (0.820, 2.263, 0.007); work (0.047)
H24: at (3.594, 1.424, -2.999); moved by (-0.063, 0.013, 0.049); force (1.424, 0.918, -1.368); work (0.072)
H25: at (3.138, -0.934, -3.390); moved by (0.057, 0.027, 0.063); force (0.383, -0.845, -1.299); work (0.041)
H26: at (1.452, -2.127, -1.914); moved by (-0.044, 0.000, 0.008); force (0.557, 1.806, 0.216); work (0.011)

Sum of the work: 2.154 eV. Energy above the relaxed shape: 2.105 eV

C[C@@H]1CC[C@@H](c2ccc(F)cc2)C1=O

C1: at (3.243, -1.134, -1.564); moved by (0.009, -0.012, -0.016); force (-0.050, 0.707, 2.061); work (0.021)
C2: at (2.148, -0.153, -1.134); moved by (0.007, -0.003, 0.010); force (0.390, 0.291, -0.468); work (0.001)
C3: at (2.501, 0.852, -0.005); moved by (0.035, 0.026, 0.010); force (-1.511, -1.369, -0.509); work (0.047)
C4: at (1.118, 1.261, 0.505); moved by (0.028, 0.022, -0.006); force (-0.634, -0.496, -0.005); work (0.014)
C5: at (0.319, -0.096, 0.524); moved by (0.014, -0.024, -0.014); force (-0.190, 1.113, 0.338); work (0.017)
C6: at (-1.200, -0.029, 0.572); moved by (-0.001, -0.032, -0.016); force (-0.801, 1.970, 0.635); work (0.036)
C7: at (-1.883, 1.234, 0.738); moved by (-0.018, 0.011, 0.049); force (1.983, -0.664, -0.775); work (0.040)
C8: at (-3.253, 1.331, 0.758); moved by (0.002, 0.047, 0.009); force (0.250, -2.158, 0.066); work (0.050)
C9: at (-3.925, 0.123, 0.718); moved by (0.044, 0.020, 0.011); force (-1.758, -1.562, -0.169); work (0.055)
F10: at (-5.298, 0.155, 0.763); moved by (0.013, 0.004, -0.001); force (0.647, 0.238, 0.003); work (-0.005)
C11: at (-3.370, -1.178, 0.609); moved by (-0.024, -0.051, -0.003); force (1.552, 4.899, 0.322); work (0.144)
C12: at (-1.993, -1.167, 0.550); moved by (-0.034, 0.003, -0.007); force (1.380, -1.748, -0.272); work (0.025)
C13: at (0.893, -0.854, -0.640); moved by (0.015, -0.006, 0.018); force (-0.742, -1.589, -1.342); work (0.013)
O14: at (0.401, -1.874, -1.138); moved by (-0.024, -0.009, -0.015); force (1.013, 1.660, 0.823); work (0.026)
H15: at (2.844, -1.813, -2.252); moved by (-0.012, 0.024, 0.022); force (-0.531, -1.142, -0.934); work (0.021)
H16: at (3.583, -1.671, -0.649); moved by (-0.004, 0.007, 0.029); force (-0.044, 0.199, -0.770); work (0.010)
H17: at (4.073, -0.626, -2.017); moved by (-0.010, -0.030, -0.035); force (0.438, 0.278, -0.099); work (0.005)
H18: at (1.830, 0.423, -2.034); moved by (0.008, -0.004, -0.014); force (0.020, -0.208, 0.484); work (0.003)
H19: at (3.033, 0.316, 0.758); moved by (0.007, 0.009, -0.008); force (0.369, -0.197, 0.496); work (0.002)
H20: at (3.085, 1.656, -0.347); moved by (0.020, -0.016, 0.001); force (0.743, 1.034, -0.395); work (0.001)
H21: at (0.640, 1.969, -0.181); moved by (0.010, 0.036, 0.015); force (0.130, -0.180, -0.049); work (0.003)
H22: at (1.130, 1.733, 1.482); moved by (0.001, 0.005, -0.001); force (0.048, -0.014, 0.127); work (0.000)
H23: at (0.685, -0.628, 1.405); moved by (0.036, 0.022, -0.001); force (-0.039, -0.180, 0.175); work (0.003)
H24: at (-1.298, 2.151, 0.732); moved by (0.009, 0.004, 0.004); force (-0.092, -0.223, 0.152); work (0.001)
H25: at (-3.790, 2.228, 0.811); moved by (-0.013, 0.002, -0.019); force (-0.545, 1.087, 0.118); work (-0.004)
H26: at (-3.919, -2.027, 0.596); moved by (0.021, 0.002, 0.011); force (-1.703, -2.256, -0.059); work (0.020)
H27: at (-1.468, -2.130, 0.451); moved by (-0.008, -0.005, -0.023); force (-0.325, 0.505, 0.047); work (0.001)

Sum of the work: 0.551 eV. Energy above the relaxed shape: 0.546 eV